**Conformers, computed (gas phase, atoms numbered as in the SMILES, hydrogens last, ±0.004 eV)**

NC(=O)COc1ccccc1

conformer	shape	relative energy (eV)
1	H12-N1-C2-O3 -5°; N1-C2-C4-O5 -21°; C2-C4-O5-C6 -77°; C4-O5-C6-C7 -174°	0.000
2	H12-N1-C2-O3 0°; N1-C2-C4-O5 0°; C2-C4-O5-C6 -180°; C4-O5-C6-C7 1°	0.001
3	H12-N1-C2-O3 -170°; N1-C2-C4-O5 166°; C2-C4-O5-C6 -74°; C4-O5-C6-C7 2°	0.201

COC(=O)CCC=O

conformer	shape	relative energy (eV)
1	C1-O2-C3-O4 1°; O2-C3-C5-C6 165°; C3-C5-C6-C7 -68°; C5-C6-C7-O8 -6°	0.000
2	C1-O2-C3-O4 0°; O2-C3-C5-C6 -180°; C3-C5-C6-C7 180°; C5-C6-C7-O8 -1°	0.031
3	C1-O2-C3-O4 -3°; O2-C3-C5-C6 -24°; C3-C5-C6-C7 -62°; C5-C6-C7-O8 -1°	0.061

O=[N+]([O-])c1ccnc2ccc(OC(F)(F)F)nc12

conformer	shape	relative energy (eV)
1	O1-N2-C4-C5 -121°; C10-C11-O12-C13 180°; C11-O12-C13-F14 62°	0.000
2	O1-N2-C4-C5 -94°; C10-C11-O12-C13 -180°; C11-O12-C13-F14 61°	0.005
3	O1-N2-C4-C5 -59°; C10-C11-O12-C13 2°; C11-O12-C13-F14 -62°	0.120
4	O1-N2-C4-C5 -90°; C10-C11-O12-C13 0°; C11-O12-C13-F14 -61°	0.123

O=C(Nc1cccnc1)n1cnc2ncccc21

conformer	shape	relative energy (eV)
1	O1-C2-N3-C4 3°; C2-N3-C4-C5 11°; O1-C2-N10-C11 23°	0.000
2	O1-C2-N3-C4 -3°; C2-N3-C4-C5 -5°; O1-C2-N10-C11 166°	0.002
3	O1-C2-N3-C4 3°; C2-N3-C4-C5 -177°; O1-C2-N10-C11 -164°	0.056
4	O1-C2-N3-C4 3°; C2-N3-C4-C5 -172°; O1-C2-N10-C11 23°	0.058
5	O1-C2-N3-C4 146°; C2-N3-C4-C5 -28°; O1-C2-N10-C11 153°	0.112